Conformers, computed (isolated molecules, atoms numbered as in the SMILES, hydrogens last, ±0.4 kJ/mol)

COC(=O)c1ncc(N)o1

| conformer | shape | ΔE (kJ/mol) |
| --- | --- | --- |
| 1 | C1-O2-C3-O4 0°; O2-C3-C5-N6 -1°; C7-C8-N9-H15 -154° | 0.0 |
| 2 | C1-O2-C3-O4 0°; O2-C3-C5-N6 -179°; C7-C8-N9-H15 151° | 3.6 |
| 3 | C1-O2-C3-O4 -174°; O2-C3-C5-N6 11°; C7-C8-N9-H15 24° | 26.3 |

C[C@H]1C=CCC[C@@H]1C

| conformer | shape | ΔE (kJ/mol) |
| --- | --- | --- |
| 1 | differs in other angles | 0.0 |
| 2 | differs in other angles | 3.2 |

CC(=O)n1cnnn1

| conformer | shape | ΔE (kJ/mol) |
| --- | --- | --- |
| 1 | C1-C2-N4-C5 180° | 0.0 |
| 2 | C1-C2-N4-C5 1° | 22.5 |